Enthalpies of isomers, computed (isolated molecules, 298.15 K)

C7H15FN2S (±0.9 kJ/mol)

| isomer | ΔH relative to the lowest isomer listed (kJ/mol) |
| --- | --- |
| NC[C@H]1CCC[C@@](F)(S)NC1 | 4 |
| NC[C@H]1CCC[C@](F)(S)NC1 | 0 |

C10H14O2S2 (±3 kJ/mol)

| isomer | ΔH relative to the lowest isomer listed (kJ/mol) |
| --- | --- |
| COc1ccc(CSC[S@](C)=O)cc1 | 123 |
| CSC[C@H](C)OC(=O)Cc1cccs1 | 0 |

C8H13NO2 (±0.9 kJ/mol)

| isomer | ΔH relative to the lowest isomer listed (kJ/mol) |
| --- | --- |
| C#CC/N=C(/CCOC)OC | 18 |
| C#CC/N=C(\CCOC)OC | 0 |